## Isomers of C7H10F3N5O (calculated, isolated molecules, 298.15 K, ±1.1 kJ/mol)

| isomer | enthalpy above the lowest of these (kJ/mol) |
| --- | --- |
| FC(F)(F)O[C@@H]1NCC[C@H]1Cc1nnn[nH]1 | 0 |
| FC(F)(F)O[C@@H]1NCC[C@@H]1Cc1nnn[nH]1 | 3 |